# Conformers (calculated, isolated molecules, atoms numbered as in the SMILES, hydrogens last, ±0.4 kJ/mol)

## CCCC(=O)[C@H](C)O

| conformer | shape | energy above the lowest (kJ/mol) |
| --- | --- | --- |
| 1 | C1-C2-C3-C4 69°; C2-C3-C4-O5 20°; C3-C4-C6-C7 -55°; C4-C6-O8-H20 -4°; hydrogen bond O8-H···O5 1.99 Å | 0.00 |
| 2 | C1-C2-C3-C4 -179°; C2-C3-C4-O5 13°; C3-C4-C6-C7 -55°; C4-C6-O8-H20 -4°; hydrogen bond O8-H···O5 1.98 Å | 0.64 |
| 3 | C1-C2-C3-C4 -70°; C2-C3-C4-O5 -20°; C3-C4-C6-C7 -70°; C4-C6-O8-H20 8°; hydrogen bond O8-H···O5 1.99 Å | 1.35 |
| 4 | C1-C2-C3-C4 -68°; C2-C3-C4-O5 -35°; C3-C4-C6-C7 -71°; C4-C6-O8-H20 10°; hydrogen bond O8-H···O5 2.00 Å | 1.44 |
| 5 | C1-C2-C3-C4 178°; C2-C3-C4-O5 -68°; C3-C4-C6-C7 -60°; C4-C6-O8-H20 1°; hydrogen bond O8-H···O5 1.99 Å | 2.60 |

## CCCC(=O)[C@H](O)C(=O)OC

| conformer | shape | energy above the lowest (kJ/mol) |
| --- | --- | --- |
| 1 | C1-C2-C3-C4 -71°; C2-C3-C4-O5 -11°; C3-C4-C6-O7 -173°; C4-C6-O7-H20 -11°; C4-C6-C8-O9 -82°; hydrogen bond O7-H···O5 1.98 Å | 0.00 |
| 2 | C1-C2-C3-C4 56°; C2-C3-C4-O5 -122°; C3-C4-C6-O7 -175°; C4-C6-O7-H20 -9°; C4-C6-C8-O9 -85°; hydrogen bond O7-H···O5 1.97 Å | 0.78 |
| 3 | C1-C2-C3-C4 -180°; C2-C3-C4-O5 -7°; C3-C4-C6-O7 35°; C4-C6-O7-H20 -119°; C4-C6-C8-O9 117°; hydrogen bond O7-H···O9 2.02 Å | 0.81 |
| 4 | C1-C2-C3-C4 180°; C2-C3-C4-O5 -7°; C3-C4-C6-O7 31°; C4-C6-O7-H20 -116°; C4-C6-C8-O9 114°; hydrogen bond O7-H···O9 2.03 Å | 0.82 |
| 5 | C1-C2-C3-C4 -176°; C2-C3-C4-O5 9°; C3-C4-C6-O7 -168°; C4-C6-O7-H20 -18°; C4-C6-C8-O9 85°; hydrogen bond O7-H···O5 2.02 Å | 2.15 |

## CCCC(=O)[C@H](O)C1CCC1

| conformer | shape | energy above the lowest (kJ/mol) |
| --- | --- | --- |
| 1 | C1-C2-C3-C4 -70°; C2-C3-C4-O5 -19°; C3-C4-C6-O7 179°; C4-C6-O7-H20 2°; C4-C6-C8-C9 63°; hydrogen bond O7-H···O5 1.97 Å | 0.00 |
| 2 | C1-C2-C3-C4 69°; C2-C3-C4-O5 23°; C3-C4-C6-O7 -167°; C4-C6-O7-H20 -9°; C4-C6-C8-C9 63°; hydrogen bond O7-H···O5 1.98 Å | 0.46 |
| 3 | C1-C2-C3-C4 177°; C2-C3-C4-O5 -127°; C3-C4-C6-O7 180°; C4-C6-O7-H20 0°; C4-C6-C8-C9 168°; hydrogen bond O7-H···O5 1.96 Å | 3.94 |
| 4 | C1-C2-C3-C4 63°; C2-C3-C4-O5 -97°; C3-C4-C6-O7 -168°; C4-C6-O7-H20 -8°; C4-C6-C8-C9 63°; hydrogen bond O7-H···O5 1.97 Å | 5.33 |

## CCCC(=O)[C@H](O)NC(C)=O

| conformer | shape | energy above the lowest (kJ/mol) |
| --- | --- | --- |
| 1 | C1-C2-C3-C4 -180°; C2-C3-C4-O5 6°; C3-C4-C6-O7 -45°; C4-C6-O7-H20 180°; C4-C6-N8-C9 180°; hydrogen bond O7-H···O11 2.09 Å | 0.00 |
| 2 | C1-C2-C3-C4 -73°; C2-C3-C4-O5 -6°; C3-C4-C6-O7 -48°; C4-C6-O7-H20 -180°; C4-C6-N8-C9 179°; hydrogen bond O7-H···O11 2.08 Å | 0.78 |
| 3 | C1-C2-C3-C4 66°; C2-C3-C4-O5 -85°; C3-C4-C6-O7 -45°; C4-C6-O7-H20 179°; C4-C6-N8-C9 179°; hydrogen bond O7-H···O11 2.08 Å | 4.67 |
| 4 | C1-C2-C3-C4 69°; C2-C3-C4-O5 24°; C3-C4-C6-O7 -170°; C4-C6-O7-H20 -8°; C4-C6-N8-C9 -103°; hydrogen bond O7-H···O5 1.97 Å | 7.01 |
| 5 | C1-C2-C3-C4 -180°; C2-C3-C4-O5 -4°; C3-C4-C6-O7 180°; C4-C6-O7-H20 0°; C4-C6-N8-C9 -100°; hydrogen bond O7-H···O5 1.95 Å | 7.82 |